Vibrations (computed, isolated molecules, harmonic)

CC(C)C[C@H](F)P(C)C, C7H16FP:

Vibrational wavenumbers, cm⁻¹: 32, 66, 99, 113, 183, 196, 206, 214, 234, 244, 255, 283, 337, 399, 425, 430, 505, 687, 731, 760, 820, 842, 851, 891, 913, 933, 964, 973, 976, 991, 1084, 1147, 1172, 1204, 1243, 1280, 1315, 1326, 1337, 1357, 1384, 1400, 1409, 1424, 1467, 1471, 1474, 1479, 1486, 1495, 1502, 1512, 1519, 3022, 3025, 3028, 3036, 3038, 3046, 3050, 3074, 3097, 3104, 3111, 3115, 3126, 3127, 3131, 3134
Zero-point energy: 5.970 eV
Entropy at 298.15 K (vibrations below 60 cm^-1 counted as 60): 456.7 J/(mol K)
Rotational constants (GHz): 2.558, 0.675, 0.624

CC(C)C[C@H](F)[S@@](C)=O, C6H13FOS:

Vibrational wavenumbers, cm⁻¹: 33, 63, 86, 117, 195, 204, 227, 247, 254, 310, 323, 358, 379, 411, 435, 525, 700, 802, 844, 862, 934, 949, 961, 975, 981, 1002, 1105, 1114, 1157, 1174, 1205, 1245, 1274, 1321, 1334, 1363, 1385, 1408, 1412, 1427, 1457, 1472, 1476, 1495, 1502, 1513, 1519, 3029, 3031, 3031, 3041, 3047, 3070, 3088, 3103, 3108, 3113, 3116, 3155, 3164
Zero-point energy: 5.060 eV
Entropy at 298.15 K (vibrations below 60 cm^-1 counted as 60): 441.8 J/(mol K)
Rotational constants (GHz): 2.511, 0.708, 0.651